Calculated electron affinities of radicals (gas phase, 298.15 K, ±0.4 kcal/mol)

radical	anion	electron affinity (kcal/mol)
[NH]CN=CCS	[NH-]CN=CCS	27.3
COCC=C[CH]C(=O)O	COCC=C[CH-]C(=O)O	46.5
NCN=CC[S]	NCN=CC[S-]	55.5
[O]B(O)CC=C=O	O=C=CCB([O-])O	75.4
COCC=CCC([O])=O	COCC=CCC(=O)[O-]	83.3